Geometry, calculated (gas phase, Å, at the energy minimum):

**C[C@]1(S(N)(=O)=O)CCC[C@@H](Cc2nccnn2)[C@@H](S(N)(=O)=O)S1, C11H19N5O4S3**

Rotational constants (GHz): 0.431, 0.127, 0.112

42
C11H19N5O4S3
H 1.800 1.044 -0.781
H 1.580 -1.032 1.426
H -2.258 0.255 0.407
C -1.639 -1.051 -1.823
C 1.947 -0.066 1.086
C -1.377 -0.787 -3.274
S -1.477 -1.676 1.354
H 2.806 -0.378 -0.836
O -2.592 -2.308 0.718
H -1.552 -2.120 -1.641
H 1.330 3.203 2.122
H 2.989 0.014 1.400
H 1.894 2.640 0.549
N 0.551 1.922 4.303
N -1.033 -1.831 -4.031
C 1.865 0.008 -0.442
O -0.224 -2.357 1.437
H -0.670 0.776 -1.315
H -2.771 -1.788 3.116
S 1.336 0.664 3.598
H -0.389 1.689 4.587
C 1.878 2.414 1.612
C -1.280 0.664 -4.991
H -1.234 -1.141 3.491
C -1.228 -0.104 0.496
C -0.931 -0.407 -5.812
C 0.742 -0.811 -1.071
C 1.214 1.054 1.827
H 1.112 2.319 5.042
H 0.773 -1.831 -0.687
N -0.806 -1.635 -5.330
H -0.744 -0.285 -6.869
N -1.507 0.482 -3.703
S -0.556 1.280 1.450
H 0.944 -0.880 -2.143
O 0.612 -0.546 3.855
O 2.708 0.773 3.982
N -1.996 -1.210 2.825
C -0.672 -0.250 -0.934
H 2.898 2.385 1.991
H -2.668 -0.761 -1.607
H -1.375 1.669 -5.382

**C[C@]1(S(N)(=O)=O)CCC[C@@H](Sc2cn[nH]n2)O1, C8H14N4O3S2**

Rotational constants (GHz): 0.578, 0.355, 0.278

31
C8H14N4O3S2
C 1.796 -1.224 0.200
H 2.804 -1.604 0.037
H -0.885 1.378 -2.963
C 1.690 0.157 -0.412
H -0.183 -0.404 2.909
H 0.548 2.855 1.314
C 0.622 1.939 1.895
N -2.375 -0.002 0.046
N -1.130 -1.716 -3.207
S -1.786 1.240 0.936
H 0.139 2.083 2.860
H 2.208 -0.526 2.197
C -0.734 0.313 -2.997
H 2.474 0.812 -0.013
O 0.413 0.731 -0.204
O -2.400 1.143 2.224
N 0.145 -1.725 -2.870
O -1.835 2.451 0.182
C 0.427 -0.426 -2.721
H -3.245 -0.333 0.437
H 1.499 -2.127 2.142
H 1.672 1.710 2.069
C -0.039 0.795 1.142
H -0.662 -1.232 1.427
S 1.980 0.183 -2.209
N -1.717 -0.528 -3.303
H -1.627 -2.565 -3.407
C 0.068 -0.547 1.859
C 1.462 -1.139 1.685
H 1.099 -1.890 -0.312
H -2.425 0.199 -0.944

**CC1(S(N)(=O)=O)CCCCC1, C7H15NO2S**

Rotational constants (GHz): 1.814, 0.713, 0.684

26
C7H15NO2S
C -0.200 0.457 -0.155
H 1.592 -0.723 1.682
S -1.764 1.204 -0.641
H 2.115 -2.718 0.320
H 1.732 1.168 0.481
H 0.533 -2.040 2.136
H -2.316 2.990 0.554
H 0.491 0.371 -2.200
H 2.358 -0.541 -0.828
C 1.505 -1.180 -1.071
O -1.492 2.195 -1.637
H -0.529 -0.981 -1.721
N -2.258 1.996 0.722
C 1.228 -2.126 0.091
H -0.748 0.078 1.896
C 0.762 1.582 0.213
H 0.898 2.260 -0.627
H -3.130 1.612 1.057
H 0.389 2.144 1.068
H 1.783 -1.743 -1.962
C -0.453 -0.498 1.018
C 0.280 -0.326 -1.389
H 0.441 -2.828 -0.200
C 0.775 -1.353 1.324
O -2.708 0.156 -0.886
H -1.286 -1.155 0.757

**C[C@]1(S(N)(=O)=O)CN[C@]2(S)N[C@@H]2C[C@]1(O)CN, C8H18N4O3S2**

Rotational constants (GHz): 0.649, 0.307, 0.263

35
C8H18N4O3S2
S 0.969 0.759 -2.166
C 0.028 -0.224 -0.946
N 0.388 -2.280 0.413
H 1.838 -0.771 0.122
H 2.129 1.629 -0.502
H 0.735 -3.207 0.216
H 0.214 2.357 0.693
N -1.088 3.092 -0.255
O 0.513 1.422 0.776
C -1.611 1.731 -0.366
C -0.327 -0.830 2.244
H -1.805 3.743 0.021
N 2.332 1.293 -1.438
H -0.448 -2.413 3.547
C -1.247 -0.122 1.285
H -0.694 3.382 -1.139
C 1.032 -1.275 -0.419
H 1.471 -1.765 -1.288
C -1.053 -0.949 -1.751
H -1.840 0.583 1.871
H -1.608 -1.608 -1.088
H 2.750 -1.341 2.112
H -1.894 1.496 -1.385
S 2.032 -2.333 2.655
H -0.584 -1.558 -2.521
H -2.502 1.657 0.254
H -1.740 -0.264 -2.241
O 0.187 1.910 -2.500
H 0.100 -0.229 3.033
C 0.483 -1.973 1.793
H -1.939 -0.845 0.857
N -0.718 -2.220 2.589
C -0.555 0.696 0.179
H 3.053 0.587 -1.456
O 1.400 -0.132 -3.198

**C[C@]1(S(N)(=O)=O)CN[C@@]2(S)N[C@H]2C[C@]1(O)CN, C8H18N4O3S2**

Rotational constants (GHz): 0.602, 0.329, 0.262

35
C8H18N4O3S2
H -1.245 -0.025 -2.659
N 3.050 -0.864 -1.057
C 1.030 -0.940 1.022
O 0.407 1.992 -2.484
H -0.143 -1.649 -0.934
H 3.983 -0.589 -1.330
H 1.184 1.954 1.536
O -1.503 2.950 -1.251
H -1.962 1.681 0.804
O 0.357 -0.908 -1.327
H -2.229 -0.539 -0.317
H 0.158 -2.432 2.345
C -0.062 1.128 -0.016
H 2.773 0.817 0.129
H 2.177 1.036 -1.521
C 0.682 2.302 0.633
H 1.909 -1.565 0.857
C 2.274 0.322 -0.704
S -2.549 -2.189 2.652
H -0.027 3.079 0.912
H -0.931 0.816 1.920
N -1.744 0.682 -2.132
C -1.284 0.831 0.887
H -3.708 -2.094 1.989
H -2.455 1.158 -2.675
H 2.619 -1.304 -1.859
H -1.110 -3.492 0.741
N -2.016 -0.394 0.658
H 1.274 -0.265 1.846
S -0.685 1.821 -1.577
C 0.864 -0.109 -0.262
C -0.092 -1.841 1.470
C -1.537 -1.558 1.300
N -0.883 -2.553 0.437
H 1.423 2.739 -0.032